# Calculated reaction thermochemistry (isolated molecules, 298.15 K, ±3 kJ/mol)

| reaction | type | reaction enthalpy (kJ/mol) | ΔG (kJ/mol) | log10 K |
| --- | --- | --- | --- | --- |
| CCCOC(=O)C(N)N + ClCl (chlorine) ⇌ CC(Cl)COC(=O)C(N)N + Cl (hydrogen chloride) | chlorination of a saturated carbon | -128 | -125 | 21.9 |